# Conformers, calculated (isolated molecules, atoms numbered as in the SMILES, hydrogens last, from a machine-learned potential, ±0.1 kcal/mol)

## C=CCCSSCCC(=O)O

| conformer | shape | relative energy (kcal/mol) |
| --- | --- | --- |
| 1 | C1-C2-C3-C4 -118°; C2-C3-C4-S5 -64°; C3-C4-S5-S6 -62°; C4-S5-S6-C7 -95°; S5-S6-C7-C8 65° | 0.00 |
| 2 | C1-C2-C3-C4 -119°; C2-C3-C4-S5 -64°; C3-C4-S5-S6 -66°; C4-S5-S6-C7 -85°; S5-S6-C7-C8 -66° | 0.44 |
| 3 | C1-C2-C3-C4 119°; C2-C3-C4-S5 -65°; C3-C4-S5-S6 -64°; C4-S5-S6-C7 -85°; S5-S6-C7-C8 -67° | 0.65 |
| 4 | C1-C2-C3-C4 5°; C2-C3-C4-S5 65°; C3-C4-S5-S6 52°; C4-S5-S6-C7 -90°; S5-S6-C7-C8 -58° | 0.72 |
| 5 | C1-C2-C3-C4 -124°; C2-C3-C4-S5 63°; C3-C4-S5-S6 177°; C4-S5-S6-C7 -84°; S5-S6-C7-C8 -68° | 1.44 |

## O=S(=O)(Nc1cnns1)[C@]12CCCCC[C@@H]1C[C@H](C(F)(F)F)S2

| conformer | shape | relative energy (kcal/mol) |
| --- | --- | --- |
| 1 | O1-S2-N4-C5 -165°; S2-N4-C5-C6 -148°; O1-S2-C10-C11 178°; C17-C18-C19-F20 -57° | 0.00 |
| 2 | O1-S2-N4-C5 146°; S2-N4-C5-C6 162°; O1-S2-C10-C11 -57°; C17-C18-C19-F20 -179° | 0.23 |
| 3 | O1-S2-N4-C5 16°; S2-N4-C5-C6 171°; O1-S2-C10-C11 -179°; C17-C18-C19-F20 65° | 2.03 |

## CC#CCC=C=Cc1ccncc1

| conformer | shape | relative energy (kcal/mol) |
| --- | --- | --- |
| 1 | C3-C4-C5-C6 -119°; C6-C7-C8-C9 -2° | 0.00 |
| 2 | C3-C4-C5-C6 119°; C6-C7-C8-C9 -178° | 0.01 |
| 3 | C3-C4-C5-C6 -121°; C6-C7-C8-C9 177° | 0.01 |
| 4 | C3-C4-C5-C6 -122°; C6-C7-C8-C9 -179° | 0.27 |